# Calculated geometry (isolated molecules, Å, at the energy minimum)

## NC(=O)c1ccc(C=O)c(OC(F)(F)F)c1, C9H6F3NO3

22
NC(=O)c1ccc(C=O)c(OC(F)(F)F)c1
C -2.4562 0.7132 1.4841
O -2.7453 1.5183 2.3460
C 1.2795 1.0731 1.2523
C 1.5674 0.5399 -0.0065
H -3.0646 -0.9734 0.4680
N -3.3676 -0.1425 0.9400
O 3.8978 0.8956 0.1906
C -0.0223 1.1205 1.7176
C 0.5128 0.0630 -0.7774
H -4.2698 -0.1623 1.3814
H -1.5868 -0.2335 -0.9866
O 0.7720 -0.4020 -2.0714
C -1.0646 0.6270 0.9313
H 2.1037 1.4462 1.8435
H -0.2614 1.5409 2.6831
C -0.7981 0.1051 -0.3313
F 1.7594 -2.2944 -1.4401
C 0.8312 -1.7434 -2.2210
F -0.3265 -2.3402 -1.9324
H 3.1362 0.1287 -1.5041
F 1.1298 -1.9923 -3.4786
C 2.9734 0.5125 -0.4885

Rotational constants (GHz): 0.733, 0.380, 0.264

## NC(=O)c1ccc(CCc2ncno2)cn1, C10H10N4O2

26
NC(=O)c1ccc(CCc2ncno2)cn1
N -1.8455 -0.1123 0.5791
N 1.5763 -0.1931 -3.7911
N -4.1068 1.2899 0.8371
H 1.5252 1.1399 1.9956
C 1.7382 -1.2768 0.7178
O 2.3001 0.1228 -2.6326
C -0.5669 1.5508 1.7450
H 1.4464 -2.2954 0.4668
C 0.9206 -1.2594 -3.4404
C 2.6396 -0.7281 -0.3913
H 3.5676 -1.3010 -0.4340
H 0.2559 -1.7528 -4.1277
H -4.0126 0.4073 0.3683
C 0.5817 0.7909 1.5945
H -0.5766 2.5027 2.2533
C -0.7302 -0.8300 0.4420
C 0.5139 -0.4312 0.9292
H 2.3181 -1.3159 1.6400
C -1.7545 1.0562 1.2199
O -3.0089 2.9445 1.9408
H 2.9090 0.3098 -0.1978
H -4.9811 1.7771 0.8796
C -3.0127 1.8664 1.3732
H -0.8224 -1.7691 -0.0886
C 1.9869 -0.8051 -1.7247
N 1.1390 -1.6879 -2.1538

Rotational constants (GHz): 1.035, 0.282, 0.254

## NC(=O)c1ccc(CNc2ncno2)cc1, C10H10N4O2

26
NC(=O)c1ccc(CNc2ncno2)cc1
H 0.7478 -2.1602 -1.6686
N -3.5743 -2.9890 -0.2964
C 1.1825 1.8828 0.9066
H -2.4793 -4.2260 0.9409
N 1.1361 2.7905 3.1600
H 0.4704 2.0814 3.4017
H -1.6279 -0.6378 -2.5456
O -3.1164 -2.0668 -1.2759
C 0.8643 1.1853 -1.3769
H 1.0874 0.3022 2.3688
C 0.9989 0.5646 1.3234
C 1.1265 2.1855 -0.4521
H 1.2026 3.5895 3.7652
C 0.7452 -0.4373 0.3944
O 1.9663 4.0498 1.4774
C -2.4638 -3.4804 0.1644
N -1.1039 -1.3975 -2.1448
C -1.7847 -2.1481 -1.2554
C 1.4609 3.0091 1.8520
C 0.3326 -1.2019 -1.9713
H 1.2964 3.2070 -0.7598
C 0.6653 -0.1321 -0.9639
H 0.7444 -0.9435 -2.9450
H 0.6060 -1.4597 0.7175
N -1.3060 -2.9953 -0.3851
H 0.8226 1.4279 -2.4316

Rotational constants (GHz): 1.215, 0.244, 0.221